Conformers of CO[C@@]1([Si](C)(C)C)C[C@H](Cl)CCN1C(F)F, calculated (isolated molecules, atoms numbered as in the SMILES, hydrogens last, from a machine-learned potential, ±0.004 eV)

conformer: shape, energy above the lowest (eV)
1: C1-O2-C3-Si4 67°; O2-C3-Si4-C5 -80°; C12-N13-C14-F15 58°; O2 on C3 axial; Si4 on C3 equatorial; Cl10 on C9 equatorial; C14 on N13 axial, 0.000
2: C1-O2-C3-Si4 65°; O2-C3-Si4-C5 162°; C12-N13-C14-F15 160°; O2 on C3 axial; Si4 on C3 equatorial; Cl10 on C9 equatorial; C14 on N13 axial, 0.061
3: C1-O2-C3-Si4 -55°; O2-C3-Si4-C5 -39°; C12-N13-C14-F15 -71°, 0.209
4: C1-O2-C3-Si4 66°; O2-C3-Si4-C5 -73°; C12-N13-C14-F15 153°; O2 on C3 axial; Si4 on C3 equatorial; Cl10 on C9 equatorial; C14 on N13 axial, 0.209
5: C1-O2-C3-Si4 -167°; O2-C3-Si4-C5 -35°; C12-N13-C14-F15 73°, 0.243